# Isomers, computed (isolated molecules, 298.15 K)

## C12H20N6O2S (±1.3 kJ/mol)

isomer: enthalpy above the lowest of these (kJ/mol)
- C1CN[C@H]2[C@H]3C[C@H](OCc4nn[nH]n4)N[C@@H]3SCO[C@H]2C1: 2.7
- C1CN[C@H]2[C@H]3C[C@H](OCc4nn[nH]n4)N[C@H]3SCO[C@H]2C1: 0.0
- C1CN[C@H]2[C@H]3C[C@@H](OCc4nn[nH]n4)N[C@@H]3SCO[C@H]2C1: 12.6
- C1CN[C@H]2[C@H]3C[C@@H](OCc4nn[nH]n4)N[C@H]3SCO[C@H]2C1: 27.3

## C6H9BrO2 (±1.7 kJ/mol)

- C=C[C@H](O)OC/C=C/Br: 239.5
- O=C(O)[C@H]1CC[C@H](Br)C1: 0.0
- O=C(O)C[C@H]1CC[C@@H]1Br: 74.7
- O=C(O)[C@H]1CCC[C@@H]1Br: 4.9
- CC(=O)O[C@H]1CC[C@@H]1Br: 103.8

## C14H9F3O2 (±3 kJ/mol)

- O=C(Oc1cccc(C(F)(F)F)c1)c1ccccc1: 0.0
- O=C(c1ccccc1)c1ccccc1OC(F)(F)F: 41.3

## C10H11NOS (±1 kJ/mol)

- CS[C@H]1C(=O)N[C@H]1c1ccccc1: 4.1
- CS[C@H]1C(=O)N[C@@H]1c1ccccc1: 0.0

## C10H16F3NO2 (±1.1 kJ/mol)

- CCN[C@]12CCC[C@@H]1O[C@@H](OC(F)(F)F)C2: 62.1
- CCN[C@]12CCC[C@H]1O[C@H](OC(F)(F)F)C2: 0.0
- CCN[C@]12CCC[C@H]1O[C@@H](OC(F)(F)F)C2: 11.7
- CCN[C@]12CCC[C@@H]1O[C@H](OC(F)(F)F)C2: 64.4

## C5H9NO2S (±0.8 kJ/mol)

- C=C[C@H](C[S@](C)=O)N=O: 0.0
- C=C[C@H](C[S@@](C)=O)N=O: 2.5